**Calculated isomers (isolated molecules, 298.15 K, ±0.9 kJ/mol)**

**C12H10BrNO**

| isomer | relative enthalpy (kJ/mol) |
| --- | --- |
| N#Cc1ccc([C@H]2CC[C@@H](Br)C2=O)cc1 | 0.0 |
| N#Cc1ccc([C@H]2CC[C@H](Br)C2=O)cc1 | 5.1 |

**C7H15ClNPS**

| isomer | relative enthalpy (kJ/mol) |
| --- | --- |
| CP(C)CN[C@H]1CC[C@@H](Cl)S1 | 0.0 |
| CP(C)CN[C@H]1CC[C@H](Cl)S1 | 0.6 |

**C6H8ClNO2**

| isomer | relative enthalpy (kJ/mol) |
| --- | --- |
| CC(=O)C[C@H]1NC(=O)[C@H]1Cl | 0.0 |
| CC(=O)C[C@H]1NC(=O)[C@@H]1Cl | 1.5 |

**C15H16O2**

| isomer | relative enthalpy (kJ/mol) |
| --- | --- |
| CC#C[C@H]1CC[C@@H](c2ccc(OC)cc2)C1=O | 0.0 |
| CC#C[C@H]1CC[C@H](c2ccc(OC)cc2)C1=O | 1.9 |

**C7H14N2O2S**

| isomer | relative enthalpy (kJ/mol) |
| --- | --- |
| CO[C@]12CSCC[C@@H]1[C@H](O)NN2 | 0.8 |
| CO[C@]12CSCC[C@H]1[C@@H](O)NN2 | 0.0 |
| CO[C@]12CSCC[C@H]1[C@H](O)NN2 | 0.1 |
| CO[C@]12CSCC[C@@H]1[C@@H](O)NN2 | 8.8 |

**C8H13BrO**

| isomer | relative enthalpy (kJ/mol) |
| --- | --- |
| CC(C)C/C=C/C(=O)CBr | 0.0 |
| CC(C)C/C=C\C(=O)CBr | 8.4 |